Proton affinities, calculated (isolated molecules, 298.15 K, from a machine-learned potential, ±0.6 kcal/mol)

COC(=O)c1ccc2ccc([N+](=O)[O-])nc2c1:

| ion formed | atom | proton affinity (kcal/mol) |
| --- | --- | --- |
| COC(=O)c1ccc2ccc([N+](=O)[O-])[nH+]c2c1 | N | 213.5 |
| COC(=[OH+])c1ccc2ccc([N+](=O)[O-])nc2c1 | O | 196.9 |
| C[OH+]C(=O)c1ccc2ccc([N+](=O)[O-])nc2c1 | O | 176.4 |

O=C(CCl)C(O)c1ccccc1:

| ion formed | atom | proton affinity (kcal/mol) |
| --- | --- | --- |
| OC(C(=[OH+])CCl)c1ccccc1 | O | 197.2 |
| O=C(CCl)C([OH2+])c1ccccc1 | O | 194.3 |

O=C(O)c1ncccc1-c1ccccc1:

| ion formed | atom | proton affinity (kcal/mol) |
| --- | --- | --- |
| O=C(O)c1[nH+]cccc1-c1ccccc1 | N | 223.1 |
| OC(=[OH+])c1ncccc1-c1ccccc1 | O | 211.1 |

O=CC=CC=Cc1ccc([N+](=O)[O-])cc1:

| ion formed | atom | proton affinity (kcal/mol) |
| --- | --- | --- |
| O=[N+]([O-])c1ccc(C=CC=CC=[OH+])cc1 | O | 205.2 |

C=CN1CCOC(Cc2ccccc2)C1:

| ion formed | atom | proton affinity (kcal/mol) |
| --- | --- | --- |
| C=C[NH+]1CCOC(Cc2ccccc2)C1 | N | 224.0 |
| C=CN1CC[OH+]C(Cc2ccccc2)C1 | O | 203.6 |